## Electron affinities of radicals, computed (isolated molecules, 298.15 K, machine-learned potential, ±0.02 eV)

radical: anion, electron affinity (eV)
- [C]#CC=C=CC: [C-]#CC=C=CC, 3.022
- [C]#CC=C=CCS(C)=O: [C-]#CC=C=CCS(C)=O, 3.511
- C#CC=C=C[CH]S(C)=O: C#CC=C=C[CH-]S(C)=O, 1.961
- C#CC=C=CCS([CH2])=O: C#CC=C=CCS([CH2-])=O, 2.043